## Imine formation with methylamine with CN by substituent (computed, gas phase, 298.15 K, from a machine-learned potential, ±2 kJ/mol)

{"substituent": "carboxy", "molecule": "NC(=O)CC(=O)C(=O)O", "product": "CN=C(CC(N)=O)C(=O)O + O", "reaction_enthalpy_kj_per_mol": -42.3}
{"substituent": "H", "molecule": "NC(=O)CC=O", "product": "CN=CCC(N)=O + O", "reaction_enthalpy_kj_per_mol": -25.5}
{"substituent": "cyanomethyl", "molecule": "N#CCC(=O)CC(N)=O", "product": "CN=C(CC#N)CC(N)=O + O", "reaction_enthalpy_kj_per_mol": -10.2}
{"substituent": "fluoromethyl", "molecule": "NC(=O)CC(=O)CF", "product": "CN=C(CF)CC(N)=O + O", "reaction_enthalpy_kj_per_mol": -9.4}
{"substituent": "methoxymethyl", "molecule": "COCC(=O)CC(N)=O", "product": "CN=C(COC)CC(N)=O + O", "reaction_enthalpy_kj_per_mol": -7.6}
{"substituent": "oxiranyl", "molecule": "NC(=O)CC(=O)C1CO1", "product": "CN=C(CC(N)=O)C1CO1 + O", "reaction_enthalpy_kj_per_mol": 0.9}
{"substituent": "ethyl", "molecule": "CCC(=O)CC(N)=O", "product": "CCC(CC(N)=O)=NC + O", "reaction_enthalpy_kj_per_mol": 2.1}